## Acidities (calculated, isolated molecules, 298.15 K, from a machine-learned potential, ±0.018 eV)

### C=COCC(C)=O

ion formed: atom, deprotonation enthalpy (eV)
- C=CO[CH-]C(C)=O: C, 15.684
- C=COCC([CH2-])=O: C, 15.695

### C=COCC=O

- C=CO[CH-]C=O: C, 15.529

### C=COCCO

- C=COCC[O-]: O, 16.076